Distorted molecules: calculated positions (Å) and forces (eV/Å, ±0.009); atoms in the order of the SMILES, hydrogens last

## O/N=C(/CC1CC1)c1ccc(C(F)(F)F)cc1

Energy above the relaxed shape: 4.835 eV

atom x y z Fx Fy Fz
O1 0.696 -0.436 3.062 2.011 -0.003 2.891
N2 1.488 0.465 2.342 -2.581 -0.218 -3.274
C3 0.844 0.649 1.206 4.822 2.000 -0.060
C4 1.782 1.577 0.279 -6.270 -0.048 -1.679
C5 2.049 0.891 -1.073 -0.141 1.536 1.827
C6 3.334 1.346 -1.714 -3.401 -6.369 -5.431
C7 3.068 -0.074 -0.969 4.303 1.724 1.782
C8 -0.398 0.091 0.730 -2.428 -2.311 1.143
C9 -1.424 0.989 0.340 1.870 -0.058 0.077
C10 -2.622 0.498 -0.148 0.639 -5.113 0.387
C11 -2.769 -1.008 -0.185 -0.988 4.114 -0.149
C12 -4.214 -1.436 -0.630 8.075 -1.757 -6.017
F13 -4.060 -2.677 -1.290 0.520 0.513 -0.825
F14 -4.913 -1.754 0.263 -6.267 -0.855 7.824
F15 -4.788 -0.650 -1.496 -0.482 1.185 -0.407
C16 -1.743 -1.882 0.308 -5.601 -0.001 -2.301
C17 -0.692 -1.431 0.868 7.096 6.745 0.666
H18 1.351 -0.409 3.801 -1.615 -0.997 0.006
H19 2.655 1.793 0.824 0.933 0.571 0.452
H20 1.026 2.474 0.034 2.200 -1.172 0.709
H21 1.301 0.573 -1.736 -1.483 0.298 -0.384
H22 3.343 1.183 -2.952 0.314 1.032 3.729
H23 3.802 2.039 -1.206 2.788 3.310 1.936
H24 3.164 -0.976 -1.397 -0.439 -2.602 -2.747
H25 3.719 -0.252 -0.096 -0.815 1.030 0.312
H26 -1.163 2.067 0.386 -0.517 -0.796 -0.179
H27 -3.415 1.072 -0.532 -0.712 0.738 -0.242
H28 -1.822 -2.906 0.246 -0.810 -2.166 -0.332
H29 0.251 -1.949 1.089 -1.022 -0.330 0.284

Bond to hydrogen, length, relaxed length, force on H away from its neighbour:
O1–H18 0.988 0.960 -1.094
C4–H19 1.052 1.090 1.126
C4–H20 1.198 1.093 -2.410
C5–H21 1.049 1.082 1.210
C6–H22 1.249 1.079 -3.829
C6–H23 0.978 1.080 4.683
C7–H24 1.003 1.079 3.470
C7–H25 1.103 1.081 -0.400
C9–H26 1.110 1.081 -0.902
C10–H27 1.052 1.081 1.028
C16–H28 1.029 1.079 2.238
C17–H29 1.098 1.079 -0.665

## CC(=O)O[C@@H]1CCC(=O)N1

Energy above the relaxed shape: 0.160 eV

atom x y z Fx Fy Fz
C1 2.038 -0.824 -2.227 -0.039 -0.030 0.032
C2 1.358 0.210 -1.383 0.012 0.044 -0.020
O3 1.274 1.384 -1.645 -0.004 -0.034 0.011
O4 0.846 -0.330 -0.260 -0.009 0.005 0.023
C5 0.210 0.624 0.629 0.017 -0.008 -0.006
C6 -0.267 -0.153 1.851 0.006 -0.063 -0.056
C7 -1.695 -0.560 1.490 -0.061 -2.139 -0.990
C8 -2.121 0.464 0.451 -0.070 -0.103 -0.079
O9 -3.232 0.651 0.014 0.032 0.013 0.025
N10 -0.990 1.152 0.085 0.022 -0.016 0.024
H11 2.927 -1.177 -1.709 0.008 -0.006 0.000
H12 1.378 -1.676 -2.374 0.013 0.020 -0.001
H13 2.315 -0.387 -3.178 0.010 0.014 -0.027
H14 0.936 1.405 0.836 -0.001 -0.006 0.000
H15 0.394 -0.989 2.058 0.010 0.002 0.012
H16 -0.265 0.517 2.709 -0.023 -0.003 0.000
H17 -1.742 -1.642 0.976 0.081 2.396 1.113
H18 -2.387 -0.554 2.327 0.003 -0.097 -0.048
H19 -0.985 1.786 -0.696 -0.008 0.010 -0.013

Bond to hydrogen, length, relaxed length, force on H away from its neighbour:
C1–H11 1.088 1.088 0.008
C1–H12 1.088 1.088 -0.023
C1–H13 1.083 1.083 0.032
C5–H14 1.086 1.086 -0.005
C6–H15 1.086 1.086 0.007
C6–H16 1.089 1.089 -0.002
C7–H17 1.199 1.088 -2.643
C7–H18 1.086 1.086 -0.039
N10–H19 1.006 1.006 0.016

## COC/C=C/C=C\C=C\S

Energy above the relaxed shape: 8.462 eV

atom x y z Fx Fy Fz
C1 -1.178 1.660 2.965 8.467 -1.987 2.737
O2 -0.122 2.592 2.716 1.749 0.344 -1.693
C3 0.476 2.442 1.330 -5.709 2.188 -0.895
C4 1.127 1.065 1.105 -3.929 5.705 -1.175
C5 0.598 0.408 0.049 10.807 -1.253 7.854
C6 1.292 -0.687 -0.281 4.156 -11.090 -3.041
C7 0.815 -1.946 -1.250 5.674 5.777 6.670
C8 -0.244 -1.904 -2.038 -0.067 6.463 5.173
C9 -0.432 -2.792 -2.828 -0.491 -10.149 -8.148
S10 -1.613 -2.881 -3.992 -3.286 1.950 -0.810
H11 -1.933 1.965 2.509 -6.738 1.421 -4.601
H12 -0.722 0.666 2.966 -0.923 -0.378 -1.310
H13 -1.336 1.729 3.968 -0.750 0.762 2.996
H14 0.850 3.523 0.978 0.337 -2.726 1.348
H15 -0.635 2.556 0.580 2.946 -0.796 1.709
H16 1.962 1.136 1.696 2.382 -1.758 0.768
H17 -0.115 0.436 -0.478 -10.515 2.288 -6.342
H18 2.430 -1.204 0.267 -3.650 2.373 -1.401
H19 1.571 -2.708 -1.313 -0.018 -0.241 -0.012
H20 -0.921 -1.118 -1.962 -1.059 1.423 0.112
H21 0.193 -3.723 -3.052 -0.214 1.506 1.081
H22 -2.315 -1.695 -3.514 0.831 -1.823 -1.023

Bond to hydrogen, length, relaxed length, force on H away from its neighbour:
C1–H11 0.933 1.095 8.163
C1–H12 1.094 1.092 -0.042
C1–H13 1.018 1.086 3.121
C3–H14 1.197 1.090 -2.753
C3–H15 1.345 1.098 -3.453
C4–H16 1.025 1.085 2.261
C5–H17 0.887 1.084 12.292
C6–H18 1.365 1.084 -4.505
C7–H19 1.075 1.085 0.159
C8–H20 1.040 1.083 1.773
C9–H21 1.143 1.083 -1.555
S10–H22 1.459 1.338 -2.217